## Bond lengths and angles, computed (gas phase, atoms numbered as in the SMILES, hydrogens last)

### COC/C=C/N(C)C[S@](C)=O

bond	length (Å)
C1-O2	1.408
O2-C3	1.421
C3-C4	1.494
C4=C5	1.344
C5-N6	1.376
N6-C7	1.449
N6-C8	1.421
C8-S9	1.845
S9-C10	1.793
S9=O11	1.485

angle	value (degrees)
C1-O2-C3	112.3
O2-C3-C4	113.7
C3-C4-C5	121.4
C4-C5-N6	126.8
C5-N6-C7	118.9
C5-N6-C8	120.0
C7-N6-C8	119.5
N6-C8-S9	116.4
C8-S9-C10	97.0
C8-S9-O11	106.0
C10-S9-O11	106.6

### COC/C=C\N(C)C[S@](C)=O

bond	length (Å)
C1-O2	1.412
O2-C3	1.429
C3-C4	1.501
C4=C5	1.350
C5-N6	1.375
N6-C7	1.454
N6-C8	1.424
C8-S9	1.835
S9-C10	1.797
S9=O11	1.485

angle	value (degrees)
C1-O2-C3	112.2
O2-C3-C4	115.8
C3-C4-C5	129.6
C4-C5-N6	131.7
C5-N6-C7	118.1
C5-N6-C8	122.2
C7-N6-C8	117.1
N6-C8-S9	113.8
C8-S9-C10	94.1
C8-S9-O11	106.5
C10-S9-O11	107.4

### COC/C=C\N(C)Cc1ccc([N+](=O)[O-])cc1

bond	length (Å)
C1-O2	1.410
O2-C3	1.428
C3-C4	1.500
C4=C5	1.351
C5-N6	1.372
N6-C7	1.447
N6-C8	1.441
C8-C9	1.514
C9:C10	1.394
C10:C11	1.389
C11:C12	1.385
C12-N13	1.467
N13=O14	1.222
N13-O15	1.222
C12:C16	1.387
C16:C17	1.387
C17:C9	1.396

angle	value (degrees)
C1-O2-C3	112.3
O2-C3-C4	115.1
C3-C4-C5	129.0
C4-C5-N6	131.7
C5-N6-C7	118.9
C5-N6-C8	123.4
C7-N6-C8	115.6
N6-C8-C9	115.1
C8-C9-C10	121.4
C8-C9-C17	119.4
C10-C9-C17	119.1
C9-C10-C11	120.7
C10-C11-C12	118.6
C11-C12-N13	118.9